## Bond lengths and angles (calculated, isolated molecules, atoms numbered as in the SMILES, hydrogens last)

### C=C(C)/C(=C\c1ccco1)C1CC1

bond: length (Å)
C1=C2: 1.334
C2-C3: 1.502
C2-C4: 1.489
C4=C5: 1.347
C5-C6: 1.443
C6:C7: 1.366
C7:C8: 1.428
C8:C9: 1.355
C9:O10: 1.360
C4-C11: 1.485
C11-C12: 1.509
C12-C13: 1.496
O10:C6: 1.364
C13-C11: 1.511

angle: value (degrees)
C1-C2-C3: 122.6
C1-C2-C4: 121.6
C3-C2-C4: 115.8
C2-C4-C5: 123.8
C2-C4-C11: 117.5
C5-C4-C11: 118.6
C4-C5-C6: 129.4
C5-C6-C7: 129.7
C5-C6-O10: 120.7
C7-C6-O10: 109.6
C6-C7-C8: 106.7
C7-C8-C9: 105.9
C8-C9-O10: 110.8
C9-O10-C6: 107.1

### CC(C)(C)[C@H]1CC[C@@H](/C=C(/NN)N(N)c2cccnn2)CC1

bond: length (Å)
C1-C2: 1.531
C2-C3: 1.530
C2-C4: 1.531
C2-C5: 1.551
C5-C6: 1.532
C6-C7: 1.526
C7-C8: 1.534
C8-C9: 1.510
C9=C10: 1.335
C10-N11: 1.414
N11-N12: 1.421
C10-N13: 1.422
N13-N14: 1.409
N13-C15: 1.374
C15:C16: 1.409
C16:C17: 1.368
C17:C18: 1.401
C18:N19: 1.323
N19:N20: 1.335
C8-C21: 1.531
C21-C22: 1.526
C22-C5: 1.532
N20:C15: 1.336

angle: value (degrees)
C1-C2-C3: 108.6
C1-C2-C4: 107.6
C1-C2-C5: 109.8
C3-C2-C4: 108.8
C3-C2-C5: 112.3
C4-C2-C5: 109.7
C2-C5-C6: 113.4
C2-C5-C22: 113.2
C6-C5-C22: 109.5
C5-C6-C7: 112.0
C6-C7-C8: 111.3
C7-C8-C9: 108.4
C7-C8-C21: 107.2
C9-C8-C21: 117.1

### CS[C@@H](Br)CCC(F)(F)F

bond: length (Å)
C1-S2: 1.797
S2-C3: 1.785
C3-Br4: 1.979
C3-C5: 1.519
C5-C6: 1.522
C6-C7: 1.502
C7-F8: 1.340
C7-F9: 1.337
C7-F10: 1.341

angle: value (degrees)
C1-S2-C3: 99.6
S2-C3-Br4: 112.6
S2-C3-C5: 111.3
Br4-C3-C5: 109.7
C3-C5-C6: 113.7
C5-C6-C7: 111.6
C6-C7-F8: 112.0
C6-C7-F9: 111.4
C6-C7-F10: 112.0
F8-C7-F9: 107.2
F8-C7-F10: 106.9
F9-C7-F10: 107.1

### FC/C=N/Cc1ccccc1

bond: length (Å)
F1-C2: 1.387
C2-C3: 1.494
C3=N4: 1.266
N4-C5: 1.457
C5-C6: 1.507
C6:C7: 1.395
C7:C8: 1.388
C8:C9: 1.393
C9:C10: 1.388
C10:C11: 1.393
C11:C6: 1.391

angle: value (degrees)
F1-C2-C3: 109.3
C2-C3-N4: 120.4
C3-N4-C5: 117.0
N4-C5-C6: 110.5
C5-C6-C7: 120.3
C5-C6-C11: 120.6
C7-C6-C11: 119.1
C6-C7-C8: 120.4
C7-C8-C9: 120.2
C8-C9-C10: 119.7
C9-C10-C11: 120.0
C10-C11-C6: 120.6

### C#C/C(O)=C/C(=O)CB(O)O

bond: length (Å)
C1#C2: 1.205
C2-C3: 1.431
C3-O4: 1.324
C3=C5: 1.365
C5-C6: 1.441
C6=O7: 1.248
C6-C8: 1.497
C8-B9: 1.590
B9-O10: 1.354
B9-O11: 1.360

angle: value (degrees)
C1-C2-C3: 179.5
C2-C3-O4: 114.8
C2-C3-C5: 121.5
O4-C3-C5: 123.6
C3-C5-C6: 120.5
C5-C6-O7: 120.9
C5-C6-C8: 119.6
O7-C6-C8: 119.5
C6-C8-B9: 113.5
C8-B9-O10: 122.2
C8-B9-O11: 117.5
O10-B9-O11: 120.2

### C#C/C(O)=C\C(=O)CB(O)O

bond: length (Å)
C1#C2: 1.207
C2-C3: 1.426
C3-O4: 1.357
C3=C5: 1.348
C5-C6: 1.466
C6=O7: 1.226
C6-C8: 1.507
C8-B9: 1.588
B9-O10: 1.362
B9-O11: 1.353

angle: value (degrees)
C1-C2-C3: 172.1
C2-C3-O4: 115.3
C2-C3-C5: 126.2
O4-C3-C5: 118.6
C3-C5-C6: 123.8
C5-C6-O7: 122.2
C5-C6-C8: 117.0
O7-C6-C8: 120.8
C6-C8-B9: 114.2
C8-B9-O10: 117.5
C8-B9-O11: 122.3
O10-B9-O11: 120.2